Computed bonds broken and formed (isolated molecules, 298.15 K, bond dissociation enthalpies in kJ/mol, machine-learned potential, ±3 kJ/mol)

O=C(O)CC(=O)Oc1ccc(C(F)(F)F)cc1 + CCl → CC(=O)O + O=C(CCl)Oc1ccc(C(F)(F)F)cc1: ΔH 2.4 kJ/mol
  broken: C-C in O=C(O)CC(=O)Oc1ccc(C(F)(F)F)cc1 361.8, C-Cl in CCl 349.7
  formed: C-C in CC(=O)O 392.3, C-Cl in O=C(CCl)Oc1ccc(C(F)(F)F)cc1 316.8

O=C(O)CC(=O)Oc1ccc([N+](=O)[O-])cc1 + Br → O=C(O)CC(=O)OBr + O=[N+]([O-])c1ccccc1: ΔH 137.1 kJ/mol
  broken: O-C in O=C(O)CC(=O)Oc1ccc([N+](=O)[O-])cc1 429.5, Br-H in Br 364.7
  formed: O-Br in O=C(O)CC(=O)OBr 182.8, C-H in O=[N+]([O-])c1ccccc1 474.3